## Reaction enthalpies from bond strengths (computed, gas phase, 298.15 K, bond dissociation enthalpies in kJ/mol, machine-learned potential, ±1.8 kJ/mol)

CP(C)N1CC1 + S (hydrogen sulfide) → CP(C)N1CC1S + [H][H] (hydrogen): ΔH 50 kJ/mol
  broken: C-H in CP(C)N1CC1 432, S-H in S (hydrogen sulfide) 380
  formed: C-S in CP(C)N1CC1S 327, H-H in [H][H] (hydrogen) 435